Computed bond lengths and angles of NS(=O)(=O)[C@H]1CCOC[C@@](NS(=O)(=O)c2ccccc2)(C(F)F)C1 (gas phase, atoms numbered as in the SMILES, hydrogens last)

| bond | length (Å) |
| --- | --- |
| N1-S2 | 1.642 |
| S2=O3 | 1.434 |
| S2=O4 | 1.430 |
| S2-C5 | 1.819 |
| C5-C6 | 1.525 |
| C6-C7 | 1.517 |
| C7-O8 | 1.421 |
| O8-C9 | 1.402 |
| C9-C10 | 1.555 |
| C10-N11 | 1.472 |
| N11-S12 | 1.640 |
| S12=O13 | 1.428 |
| S12=O14 | 1.426 |
| S12-C15 | 1.760 |
| C15:C16 | 1.394 |
| C16:C17 | 1.387 |
| C17:C18 | 1.394 |
| C18:C19 | 1.390 |
| C19:C20 | 1.392 |
| C10-C21 | 1.532 |
| C21-F22 | 1.365 |
| C21-F23 | 1.352 |
| C10-C24 | 1.525 |
| C24-C5 | 1.527 |
| C20:C15 | 1.391 |

| angle | value (degrees) |
| --- | --- |
| N1-S2-O3 | 111.5 |
| N1-S2-O4 | 105.8 |
| N1-S2-C5 | 100.5 |
| O3-S2-O4 | 118.8 |
| O3-S2-C5 | 108.8 |
| O4-S2-C5 | 110.0 |
| S2-C5-C6 | 108.9 |
| S2-C5-C24 | 110.4 |
| C6-C5-C24 | 113.0 |
| C5-C6-C7 | 112.7 |
| C6-C7-O8 | 113.7 |
| C7-O8-C9 | 114.0 |
| O8-C9-C10 | 114.7 |
| C9-C10-N11 | 105.7 |